## Electron affinities of radicals (computed, isolated molecules, 298.15 K, ±0.5 kcal/mol)

| radical | anion | electron affinity (kcal/mol) |
| --- | --- | --- |
| N#C[C]1CC(N)CCCCN1 | N#C[C-]1CC(N)CCCCN1 | 22.9 |
| N#CC1CC([NH])CCCCN1 | N#CC1CC([NH-])CCCCN1 | 33.7 |
| N#CC1CC(N)CCCC[N]1 | N#CC1CC(N)CCCC[N-]1 | 36.1 |
| [CH2]C(=O)NC1C=COC=C1 | [CH2-]C(=O)NC1C=COC=C1 | 39.6 |
| O=C1[CH]CC(O)CC1[N+](=O)[O-] | O=C1[CH-]CC(O)CC1[N+](=O)[O-] | 55.7 |
| CC(=O)[N]C1C=COC=C1 | CC(=O)[N-]C1C=COC=C1 | 66.7 |
| [O]C1CCC(=O)C([N+](=O)[O-])C1 | O=C1CCC([O-])CC1[N+](=O)[O-] | 69.1 |
| [C]#CC1CCC=CC1N(C)C | [C-]#CC1CCC=CC1N(C)C | 69.2 |